Conformers, calculated (gas phase, atoms numbered as in the SMILES, hydrogens last, ±0.4 kJ/mol):

CCOc1c(C(=O)Nc2ccns2)cc(C(C)=O)c(Br)c1C(C)=O

| conformer | shape | ΔE (kJ/mol) |
| --- | --- | --- |
| 1 | C1-C2-O3-C4 179°; C2-O3-C4-C5 -89°; C4-C5-C6-O7 166°; C5-C6-N8-C9 -180°; C6-N8-C9-C10 -179° | 0.0 |
| 2 | C1-C2-O3-C4 179°; C2-O3-C4-C5 91°; C4-C5-C6-O7 -167°; C5-C6-N8-C9 -179°; C6-N8-C9-C10 0° | 9.6 |
| 3 | C1-C2-O3-C4 -74°; C2-O3-C4-C5 -74°; C4-C5-C6-O7 158°; C5-C6-N8-C9 -179°; C6-N8-C9-C10 -179° | 10.7 |
| 4 | C1-C2-O3-C4 178°; C2-O3-C4-C5 -75°; C4-C5-C6-O7 159°; C5-C6-N8-C9 -180°; C6-N8-C9-C10 -178° | 14.7 |
| 5 | C1-C2-O3-C4 180°; C2-O3-C4-C5 -75°; C4-C5-C6-O7 159°; C5-C6-N8-C9 179°; C6-N8-C9-C10 4° | 23.7 |

O=[N+]([O-])c1occc1O[C@@H]1CC[C@]1(F)S

| conformer | shape | ΔE (kJ/mol) |
| --- | --- | --- |
| 1 | O1-N2-C4-O5 0°; C7-C8-O9-C10 -7°; C8-O9-C10-C11 -179°; C12-C13-S15-H23 -152° | 0.0 |
| 2 | O1-N2-C4-O5 -179°; C7-C8-O9-C10 -12°; C8-O9-C10-C11 -175°; C12-C13-S15-H23 63° | 2.5 |
| 3 | O1-N2-C4-O5 171°; C7-C8-O9-C10 137°; C8-O9-C10-C11 -34°; C12-C13-S15-H23 -153° | 4.9 |
| 4 | O1-N2-C4-O5 180°; C7-C8-O9-C10 -4°; C8-O9-C10-C11 -76°; C12-C13-S15-H23 59° | 11.4 |

COCCOC(=O)OCCCl

| conformer | shape | ΔE (kJ/mol) |
| --- | --- | --- |
| 1 | C1-O2-C3-C4 178°; O2-C3-C4-O5 -72°; C3-C4-O5-C6 175°; C4-O5-C6-O7 1°; O5-C6-O8-C9 -180° | 0.0 |
| 2 | C1-O2-C3-C4 178°; O2-C3-C4-O5 175°; C3-C4-O5-C6 83°; C4-O5-C6-O7 0°; O5-C6-O8-C9 179° | 1.1 |
| 3 | C1-O2-C3-C4 -177°; O2-C3-C4-O5 -173°; C3-C4-O5-C6 -83°; C4-O5-C6-O7 0°; O5-C6-O8-C9 179° | 1.4 |
| 4 | C1-O2-C3-C4 -179°; O2-C3-C4-O5 -180°; C3-C4-O5-C6 -179°; C4-O5-C6-O7 0°; O5-C6-O8-C9 -180° | 2.4 |
| 5 | C1-O2-C3-C4 178°; O2-C3-C4-O5 -67°; C3-C4-O5-C6 -79°; C4-O5-C6-O7 0°; O5-C6-O8-C9 -180° | 2.7 |

Cc1nc2cc(C#N)cc(CO)c2cc1O

| conformer | shape | ΔE (kJ/mol) |
| --- | --- | --- |
| 1 | C9-C10-C11-O12 119°; C10-C11-O12-H24 -57°; C14-C15-O16-H26 0° | 0.0 |
| 2 | C9-C10-C11-O12 118°; C10-C11-O12-H24 -56°; C14-C15-O16-H26 179° | 3.7 |
| 3 | C9-C10-C11-O12 118°; C10-C11-O12-H24 -172°; C14-C15-O16-H26 1° | 6.4 |
| 4 | C9-C10-C11-O12 5°; C10-C11-O12-H24 71°; C14-C15-O16-H26 -180° | 7.8 |
| 5 | C9-C10-C11-O12 1°; C10-C11-O12-H24 -180°; C14-C15-O16-H26 -180° | 8.1 |

O=C[C@@H]1COC[C@@H]1[C@@H](O)C(=O)Nc1cccc2ccccc12

| conformer | shape | ΔE (kJ/mol) |
| --- | --- | --- |
| 1 | O1-C2-C3-C4 63°; C6-C7-C8-O9 -56°; C7-C8-O9-H31 -77°; C7-C8-C10-O11 48°; C8-C10-N12-C13 -178°; hydrogen bond O9-H···O1 1.87 Å; hydrogen bond N12-H···O9 1.97 Å | 0.0 |
| 2 | O1-C2-C3-C4 115°; C6-C7-C8-O9 -43°; C7-C8-O9-H31 -56°; C7-C8-C10-O11 54°; C8-C10-N12-C13 -180°; hydrogen bond O9-H···O1 1.78 Å; hydrogen bond N12-H···O9 1.95 Å | 1.7 |
| 3 | O1-C2-C3-C4 119°; C6-C7-C8-O9 -45°; C7-C8-O9-H31 -54°; C7-C8-C10-O11 57°; C8-C10-N12-C13 179°; hydrogen bond O9-H···O1 1.77 Å; hydrogen bond N12-H···O9 1.94 Å | 1.8 |
| 4 | O1-C2-C3-C4 165°; C6-C7-C8-O9 158°; C7-C8-O9-H31 62°; C7-C8-C10-O11 21°; C8-C10-N12-C13 179°; hydrogen bond O9-H···O1 1.93 Å; hydrogen bond N12-H···O9 2.13 Å | 2.6 |
| 5 | O1-C2-C3-C4 88°; C6-C7-C8-O9 62°; C7-C8-O9-H31 -108°; C7-C8-C10-O11 59°; C8-C10-N12-C13 179°; hydrogen bond N12-H···O9 2.00 Å | 10.8 |

O=C[C@@H]1COC[C@@H]1[C@H](O)C(=O)Nc1cccc2ccccc12

| conformer | shape | ΔE (kJ/mol) |
| --- | --- | --- |
| 1 | O1-C2-C3-C4 116°; C6-C7-C8-O9 -44°; C7-C8-O9-H31 -48°; C7-C8-C10-O11 -35°; C8-C10-N12-C13 179°; hydrogen bond O9-H···O1 1.78 Å; hydrogen bond N12-H···O9 2.05 Å | 0.0 |
| 2 | O1-C2-C3-C4 -127°; C6-C7-C8-O9 -62°; C7-C8-O9-H31 36°; C7-C8-C10-O11 -47°; C8-C10-N12-C13 -180°; hydrogen bond O9-H···O5 1.96 Å; hydrogen bond N12-H···O9 2.00 Å | 8.7 |
| 3 | O1-C2-C3-C4 113°; C6-C7-C8-O9 -44°; C7-C8-O9-H31 -46°; C7-C8-C10-O11 -41°; C8-C10-N12-C13 173°; hydrogen bond O9-H···O1 1.79 Å | 9.1 |
| 4 | O1-C2-C3-C4 -132°; C6-C7-C8-O9 -65°; C7-C8-O9-H31 157°; C7-C8-C10-O11 -71°; C8-C10-N12-C13 179°; hydrogen bond N12-H···O9 2.17 Å | 10.6 |
| 5 | O1-C2-C3-C4 167°; C6-C7-C8-O9 63°; C7-C8-O9-H31 141°; C7-C8-C10-O11 -69°; C8-C10-N12-C13 -173°; hydrogen bond N12-H···O9 2.08 Å | 10.9 |